A relaxed molecule, calculated positions (nm). Atoms in the order of the SMILES, hydrogens last

15
C7H6OS
C -0.2019 0.2518 0.0198
C -0.1686 0.1491 0.0735
C -0.1332 0.0261 0.1425
O -0.1916 -0.0052 0.2447
C -0.0253 -0.0567 0.0835
S 0.0148 -0.2044 0.1683
C 0.0371 -0.0174 -0.0300
C 0.1430 -0.0905 -0.0954
C 0.2018 -0.0469 -0.2078
H -0.2318 0.3426 -0.0267
H -0.0771 -0.1833 0.2636
H 0.0053 0.0757 -0.0752
H 0.1752 -0.1840 -0.0511
H 0.1714 0.0462 -0.2540
H 0.2808 -0.1030 -0.2555

Bonds of each atom but hydrogen, with their lengths:
C1: C2 0.1206, H10 0.1063
C2: C1 0.1206, C3 0.1454
C3: C2 0.1454, O4 0.1218, C5 0.1483
O4: C3 0.1218
C5: C3 0.1483, S6 0.1750, C7 0.1354
S6: C5 0.1750, H11 0.1341
C7: C5 0.1354, C8 0.1443, H12 0.1083
C8: C7 0.1443, C9 0.1341, H13 0.1084
C9: C8 0.1341, H14 0.1083, H15 0.1080

Double bonds: C3=O4, C5=C7, C8=C9
Triple bond: C1#C2

SMILES: C#CC(=O)/C(S)=C/C=C